Vibrations (computed, isolated molecules, harmonic)

CCn1nnc2cccc(SC(C)=O)c21, C10H11N3OS

Vibrational wavenumbers, cm⁻¹: 49, 49, 63, 69, 87, 95, 178, 196, 221, 229, 272, 285, 331, 408, 433, 472, 506, 522, 556, 582, 593, 614, 627, 682, 728, 758, 787, 811, 879, 929, 968, 974, 986, 989, 1029, 1058, 1068, 1113, 1142, 1149, 1158, 1212, 1260, 1287, 1314, 1354, 1391, 1393, 1408, 1414, 1420, 1466, 1473, 1483, 1493, 1500, 1511, 1532, 1621, 1650, 1769, 3048, 3052, 3095, 3129, 3131, 3132, 3154, 3161, 3191, 3204, 3220
Zero-point energy: 527 kJ/mol
Entropy at 298.15 K (vibrations below 60 cm^-1 counted as 60): 503.7 J/(mol K)
Rotational constants (GHz): 0.772, 0.503, 0.371

NC/C(=N/O)Oc1ccccc1, C8H10N2O2

Vibrational wavenumbers, cm⁻¹: 29, 41, 89, 138, 202, 213, 218, 293, 325, 334, 383, 417, 455, 504, 544, 621, 628, 686, 699, 762, 809, 834, 904, 909, 919, 941, 978, 997, 1016, 1022, 1045, 1099, 1146, 1170, 1186, 1196, 1228, 1271, 1325, 1354, 1387, 1396, 1414, 1483, 1493, 1530, 1643, 1650, 1680, 1722, 3042, 3087, 3185, 3192, 3201, 3209, 3215, 3510, 3586, 3843
Zero-point energy: 463 kJ/mol
Entropy at 298.15 K (vibrations below 60 cm^-1 counted as 60): 438.9 J/(mol K)
Rotational constants (GHz): 2.108, 0.530, 0.518

CC(C)(C)/C(COc1ccccc1)=N\O, C12H17NO2

Vibrational wavenumbers, cm⁻¹: 25, 37, 46, 83, 153, 188, 207, 228, 253, 263, 278, 303, 316, 347, 372, 386, 415, 420, 433, 451, 499, 518, 565, 616, 624, 666, 704, 741, 765, 796, 839, 866, 907, 954, 956, 963, 970, 980, 996, 1014, 1027, 1046, 1056, 1063, 1082, 1108, 1170, 1185, 1198, 1244, 1251, 1257, 1292, 1316, 1334, 1363, 1384, 1399, 1403, 1409, 1432, 1485, 1491, 1497, 1501, 1507, 1509, 1518, 1534, 1535, 1638, 1650, 1688, 3032, 3035, 3039, 3069, 3100, 3103, 3107, 3126, 3137, 3145, 3174, 3182, 3189, 3202, 3210, 3229, 3839
Zero-point energy: 716 kJ/mol
Entropy at 298.15 K (vibrations below 60 cm^-1 counted as 60): 504.2 J/(mol K)
Rotational constants (GHz): 1.085, 0.385, 0.344